Effects of one substituent, calculated (gas phase, 298.15 K, from a machine-learned potential, ±0.02 eV):

Addition of water to the C≡N bond with O:

substituent,molecule,product,reaction enthalpy (eV)
4-methylphenyl,Cc1ccc(C(O)(C#N)CS)cc1,Cc1ccc(C(O)(CS)C(N)=O)cc1,-1.040
H,N#CC(O)CS,NC(=O)C(O)CS,-0.974
methylthio,CSC(O)(C#N)CS,CSC(O)(CS)C(N)=O,-1.066
trifluoromethyl,N#CC(O)(CS)C(F)(F)F,NC(=O)C(O)(CS)C(F)(F)F,-1.163
propynyl,CC#CC(O)(C#N)CS,CC#CC(O)(CS)C(N)=O,-1.079
cyclobutyl,N#CC(O)(CS)C1CCC1,NC(=O)C(O)(CS)C1CCC1,-0.930
2-hydroxyethyl,N#CC(O)(CS)CCO,NC(=O)C(O)(CS)CCO,-0.940

Bond dissociation enthalpy:

substituent,molecule,product,bond dissociation enthalpy (eV)
aminomethyl,NCCCCCCO,NCCCCC[CH]O + [H],4.063
methoxycarbonyl,COC(=O)CCCCCO,COC(=O)CCCC[CH]O + [H],4.090
cyano,N#CCCCCCO,N#CCCCC[CH]O + [H],4.117
acetamido,CC(=O)NCCCCCO,CC(=O)NCCCC[CH]O + [H],4.052
acetyl,CC(=O)CCCCCO,CC(=O)CCCC[CH]O + [H],4.084
carboxy,O=C(O)CCCCCO,O=C(O)CCCC[CH]O + [H],4.044
ethynyl,C#CCCCCCO,C#CCCCC[CH]O + [H],4.121
cyclopropyl,OCCCCCC1CC1,O[CH]CCCCC1CC1 + [H],4.125

Proton affinity:

substituent,molecule,product,proton affinity (eV)
carboxy,COP(=O)(OC)OCC(=O)O,COP(=O)(OC)[OH+]CC(=O)O,8.092
hydroxymethyl,COP(=O)(OC)OCCO,COP(=O)(OC)[OH+]CCO,8.152
phenoxy,COP(=O)(OC)OCOc1ccccc1,COP(=O)(OC)[OH+]COc1ccccc1,8.053
difluoromethyl,COP(=O)(OC)OCC(F)F,COP(=O)(OC)[OH+]CC(F)F,7.777
formyl,COP(=O)(OC)OCC=O,COP(=O)(OC)[OH+]CC=O,8.099
ethyl,CCCOP(=O)(OC)OC,CCC[OH+]P(=O)(OC)OC,8.138
tert-butyl,COP(=O)(OC)OCC(C)(C)C,COP(=O)(OC)[OH+]CC(C)(C)C,8.197
4-nitrophenyl,COP(=O)(OC)OCc1ccc([N+](=O)[O-])cc1,COP(=O)(OC)[OH+]Cc1ccc([N+](=O)[O-])cc1,7.917